Calculated geometry (gas phase, Å, at the energy minimum)

32
C11H17NO2Si
H -1.5069 -3.1550 -0.5255
O 1.6848 -1.4330 2.3412
H 0.3422 3.9207 -0.8432
H 0.0693 -2.7448 2.1143
C -0.6238 -0.1236 0.2338
C -0.6010 -2.8819 -1.0683
H -0.4836 0.9985 3.9469
C 0.1443 1.1391 0.8108
H -1.4833 -0.3980 0.8526
H 0.0460 2.6202 2.3655
H 2.5821 -0.4975 -0.4838
H 1.5892 -3.2318 1.4016
H 2.5199 -2.0215 -1.3607
C -1.6076 0.8406 -2.1722
O -0.1654 0.6857 3.0990
C -0.9724 0.7678 -0.9467
C 0.9358 -2.3700 1.5564
H -0.8641 3.9028 -3.0212
C -0.1916 3.0391 -1.1685
H -0.9004 -2.4694 -2.0333
N -1.5511 1.9785 -2.8844
C -0.8705 3.0207 -2.3935
H 1.6624 -0.6136 -1.9902
H -0.0387 -3.7964 -1.2615
C 1.9360 -1.1447 -1.0773
C -0.2736 1.8616 -0.4547
H -1.5026 1.8306 1.9906
H -2.1673 0.0242 -2.6112
C -0.4261 1.6709 2.0997
H 1.0732 -0.7667 2.6756
H 1.2206 0.9957 0.9178
Si 0.4244 -1.6486 -0.1097
SMILES: C[Si](C)(CO)[C@@H]1c2cnccc2[C@H]1CO

32
C12H13N5OSi
C -0.5590 0.4442 -1.3346
H 3.2145 0.9047 -0.3701
Si 1.0932 1.6654 0.6486
H 0.9195 0.2623 3.0408
C -2.5531 -1.3421 -3.7173
H 0.9326 3.0379 2.6649
N -0.4673 -3.4088 1.7365
O 1.0321 1.1507 3.4001
C 0.0366 0.2889 -0.1164
N 0.4042 -1.1867 1.7586
C -2.2194 -2.8127 -2.0245
C -0.8625 -2.0371 -0.0523
C 2.8712 1.1157 0.6433
H -3.0002 -1.1544 -4.6841
N -2.7601 -2.5739 -3.2053
H 1.4277 4.0139 0.0049
H 3.0021 0.2180 1.2465
H 0.6234 -2.5776 3.2642
C 0.2074 -2.3832 2.2860
C -0.1346 -0.9852 0.5426
H 3.5081 1.8946 1.0645
C 0.8461 3.1863 -0.4037
C -1.4710 -1.8398 -1.3422
H -0.4798 1.3710 -1.8879
C -1.3208 -0.5994 -1.9693
C 0.5384 2.0503 2.4106
H -0.5544 2.1384 2.4647
H 1.1779 3.0291 -1.4307
H -0.1993 3.4963 -0.4296
N -1.0112 -3.2267 0.5556
H -2.3687 -3.7906 -1.5871
N -1.8735 -0.3495 -3.1773
SMILES: C[Si](C)(CO)c1cc2ncncc2c2nncnc12